# Enthalpies of isomers (calculated, gas phase, 298.15 K, from a machine-learned potential, ±0.2 kcal/mol)

## C9H17NO

{"isomer": "C=C[C@H]1CC[C@]1(CC)CNO", "delta_h_relative_to_the_lowest_isomer_listed_kcal_per_mol": 1.0}
{"isomer": "C=C[C@H]1CC[C@@]1(CC)CNO", "delta_h_relative_to_the_lowest_isomer_listed_kcal_per_mol": 0.0}

## C8H12O4

{"isomer": "O=C(/C=C(/O)[C@H]1CO1)CCCO", "delta_h_relative_to_the_lowest_isomer_listed_kcal_per_mol": 6.2}
{"isomer": "O=C(/C=C(\\O)[C@H]1CO1)CCCO", "delta_h_relative_to_the_lowest_isomer_listed_kcal_per_mol": 0.0}

## C10H14O2

{"isomer": "C=CC(=O)/C=C\\[C@H](O)C1CCC1", "delta_h_relative_to_the_lowest_isomer_listed_kcal_per_mol": 0.2}
{"isomer": "C=CC(=O)/C=C/[C@H](O)C1CCC1", "delta_h_relative_to_the_lowest_isomer_listed_kcal_per_mol": 0.0}